## Computed reaction enthalpies from bond strengths (isolated molecules, 298.15 K, bond dissociation enthalpies in kJ/mol, ±2 kJ/mol)

Cc1csc(CN)n1 + OO (hydrogen peroxide) → Cc1csc(CO)n1 + NO (hydroxylamine)
Broken: C-N in Cc1csc(CN)n1 302, O-O in OO (hydrogen peroxide) 210
Formed: C-O in Cc1csc(CO)n1 338, N-O in NO (hydroxylamine) 266
ΔH = 512 - 604 = -92 kJ/mol